**Bond dissociation enthalpies (calculated, gas phase, 298.15 K, ±2 kJ/mol)**

**C=COCC=Cc1cccs1**

| bond | radicals formed | bond dissociation enthalpy (kJ/mol) |
| --- | --- | --- |
| C-O | vinyl radical ([CH]=C) + [O]CC=Cc1cccs1 | 421 |
| C-O | C=C[O] + [CH2]C=Cc1cccs1 | 187 |
| C-C | [CH2]OC=C + [CH]=Cc1cccs1 | 418 |
| C-C | [CH]=CCOC=C + [c]1cccs1 | 515 |
| C-H | [CH]=COCC=Cc1cccs1 + hydrogen atom ([H]) | 472 |
| C-H | C=[C]OCC=Cc1cccs1 + hydrogen atom ([H]) | 459 |
| C-H | C=CO[CH]C=Cc1cccs1 + hydrogen atom ([H]) | 323 |
| C-H | C=COC[C]=Cc1cccs1 + hydrogen atom ([H]) | 464 |
| C-H | C=COCC=[C]c1cccs1 + hydrogen atom ([H]) | 430 |
| C-H | C=COCC=Cc1[c]ccs1 + hydrogen atom ([H]) | 484 |
| C-H | C=COCC=Cc1c[c]cs1 + hydrogen atom ([H]) | 483 |
| C-H | C=COCC=Cc1cc[c]s1 + hydrogen atom ([H]) | 492 |

**C=COCC=Cc1ccncc1**

| bond | radicals formed | bond dissociation enthalpy (kJ/mol) |
| --- | --- | --- |
| C-O | vinyl radical ([CH]=C) + [O]CC=Cc1ccncc1 | 424 |
| C-O | C=C[O] + [CH2]C=Cc1ccncc1 | 194 |
| C-C | [CH2]OC=C + [CH]=Cc1ccncc1 | 416 |
| C-C | [CH]=CCOC=C + [c]1ccncc1 | 488 |
| C-H | [CH]=COCC=Cc1ccncc1 + hydrogen atom ([H]) | 472 |
| C-H | C=[C]OCC=Cc1ccncc1 + hydrogen atom ([H]) | 461 |
| C-H | C=CO[CH]C=Cc1ccncc1 + hydrogen atom ([H]) | 327 |
| C-H | C=COC[C]=Cc1ccncc1 + hydrogen atom ([H]) | 459 |
| C-H | C=COCC=[C]c1ccncc1 + hydrogen atom ([H]) | 439 |
| C-H | C=COCC=Cc1[c]cncc1 + hydrogen atom ([H]) | 470 |
| C-H | C=COCC=Cc1c[c]ncc1 + hydrogen atom ([H]) | 450 |

**CC(=O)OC=CN**

| bond | radicals formed | bond dissociation enthalpy (kJ/mol) |
| --- | --- | --- |
| C-C | methyl radical ([CH3]) + NC=CO[C]=O | 395 |
| C-O | acetyl radical (C[C]=O) + NC=C[O] | 259 |
| C-O | CC([O])=O + [CH]=CN | 423 |
| C-N | [CH]=COC(C)=O + amino radical ([NH2]) | 436 |
| C-H | [CH2]C(=O)OC=CN + hydrogen atom ([H]) | 410 |
| C-H | CC(=O)O[C]=CN + hydrogen atom ([H]) | 486 |
| C-H | CC(=O)OC=[C]N + hydrogen atom ([H]) | 452 |
| N-H | CC(=O)OC=C[NH] + hydrogen atom ([H]) | 363 |